One bond to hydrogen stretched or pressed: calculated positions (Å) and forces (kcal/mol/Å, ±0.2); atoms in the order of the SMILES, hydrogens last

molecule,bond,relaxed length (Å),length (Å),"force on H, away from its neighbour (kcal/mol/Å)",energy above the relaxed shape (kcal/mol)
CC#C/C=C/CC(C)=O,C6–H15,1.089,1.416,-102.7,22.8

CC#C/C=C/CC(C)=O

atom x y z Fx Fy Fz
C1 3.777 -2.114 0.924 0.4 0.1 -0.4
C2 2.565 -1.540 0.351 0.1 -0.1 0.0
C3 1.565 -1.054 -0.123 -1.0 0.4 0.1
C4 0.377 -0.515 -0.698 -0.1 -0.7 -1.0
C5 0.020 0.773 -0.599 -1.0 7.1 -3.8
C6 -1.241 1.331 -1.187 19.6 64.4 -45.7
C7 -2.159 1.795 -0.065 3.4 10.1 -5.2
C8 -3.007 0.736 0.586 0.7 -2.0 -1.2
O9 -2.174 2.951 0.292 -1.5 -1.2 2.2
H10 3.534 -2.913 1.620 -0.2 -0.2 0.1
H11 4.413 -2.526 0.142 -0.1 0.0 0.2
H12 4.345 -1.356 1.460 0.0 0.1 0.1
H13 -0.255 -1.201 -1.249 0.0 -0.2 -0.5
H14 0.649 1.462 -0.049 -0.1 -0.2 0.4
H15 -0.956 2.459 -1.994 -21.1 -81.9 58.3
H16 -1.738 0.567 -1.787 0.9 3.9 -3.8
H17 -3.489 1.134 1.473 0.3 0.4 -0.2
H18 -3.766 0.400 -0.123 0.0 0.0 0.1
H19 -2.396 -0.130 0.841 -0.4 -0.1 0.2